Computed positions (Å) and forces (eV/Å, ±0.009), a distorted molecule. Atoms in the order of the SMILES, hydrogens last

**O=CC/N=C\c1ccc(Cl)cc1**

Energy above the relaxed shape: 0.429 eV

Positions:
O1 -2.226 -0.744 -2.530
C2 -2.709 -0.879 -1.468
C3 -1.974 -1.408 -0.233
N4 -2.205 -0.435 0.839
C5 -1.216 0.302 1.190
C6 0.131 0.398 0.673
C7 0.469 0.403 -0.708
C8 1.808 0.530 -1.098
C9 2.757 0.718 -0.151
Cl10 4.416 0.871 -0.643
C11 2.453 0.793 1.200
C12 1.196 0.652 1.588
H13 -3.767 -0.606 -1.265
H14 -2.537 -2.284 0.040
H15 -0.973 -1.605 -0.454
H16 -1.450 0.953 2.053
H17 -0.288 0.289 -1.397
H18 2.051 0.531 -2.152
H19 3.281 0.947 1.958
H20 0.905 0.747 2.668

Forces:
O1 1.158 0.286 -2.444
C2 -1.062 -0.258 2.651
C3 -2.198 1.195 -0.023
N4 0.563 -0.229 -0.242
C5 -1.330 0.257 0.888
C6 2.035 0.586 -1.063
C7 1.010 -0.154 2.670
C8 -1.387 0.064 -0.977
C9 1.460 0.089 0.238
Cl10 -0.086 0.017 0.051
C11 3.638 0.378 0.728
C12 -4.015 -0.314 1.801
H13 0.146 -0.060 -0.042
H14 0.039 -0.613 0.223
H15 1.564 -0.481 -0.334
H16 0.283 -0.213 -0.420
H17 -1.282 -0.192 -1.575
H18 0.098 -0.053 0.105
H19 -1.112 -0.132 -1.143
H20 0.477 -0.170 -1.092